Geometry and vibrations of FCSSCC(F)F, C3H5F3S2 (calculated, isolated molecules, Å, at the energy minimum)

13
C3H5F3S2
C 1.3756 1.7992 -0.5435
H 0.9547 2.3491 0.2937
C -1.4314 -0.7283 -0.0867
H -1.0924 -0.0517 -0.8661
F -2.2391 -1.6682 -0.6507
S 0.8217 -0.3292 1.5051
S 2.1038 0.2713 0.0428
H 0.2365 -2.0643 -0.0468
F 0.3733 1.5900 -1.4720
H 2.1740 2.3583 -1.0291
F -2.1916 -0.0253 0.7908
C -0.3205 -1.4366 0.6444
H -0.7645 -2.0642 1.4180

Harmonic vibrations (cm^-1): 29, 64, 87, 105, 173, 252, 264, 384, 398, 461, 523, 561, 734, 781, 848, 941, 1029, 1033, 1096, 1153, 1233, 1265, 1274, 1349, 1402, 1432, 1452, 1469, 3070, 3072, 3138, 3152, 3153
Zero-point energy: 2.317 eV
Entropy at 298.15 K (vibrations below 60 cm^-1 counted as 60): 409.2 J/(mol K)
Rotational constants (GHz): 1.945, 0.917, 0.743